Enthalpies of homolysis of CCCC=Cc1cccc(CN)c1 (computed, isolated molecules, 298.15 K, from a machine-learned potential, ±0.6 kcal/mol)

| bond | radicals formed | enthalpy of homolysis (kcal/mol) |
| --- | --- | --- |
| C-C | [CH3] (methyl radical) + [CH2]CC=Cc1cccc(CN)c1 | 89.7 |
| C-C | [CH2]C (ethyl radical) + [CH2]C=Cc1cccc(CN)c1 | 69.6 |
| C-C | [CH2]CC + [CH]=Cc1cccc(CN)c1 | 101.7 |
| C-C | [CH]=CCCC + NCc1c[c]ccc1 | 116.5 |
| C-C | CCCC=Cc1c[c]ccc1 + [CH2]N | 95.0 |
| C-N | [CH2]c1cccc(C=CCCC)c1 + [NH2] (amino radical) | 73.0 |
| C-H | [CH2]CCC=Cc1cccc(CN)c1 + [H] (hydrogen atom) | 101.3 |
| C-H | C[CH]CC=Cc1cccc(CN)c1 + [H] (hydrogen atom) | 98.9 |
| C-H | CC[CH]C=Cc1cccc(CN)c1 + [H] (hydrogen atom) | 81.2 |
| C-H | CCC[C]=Cc1cccc(CN)c1 + [H] (hydrogen atom) | 107.7 |
| C-H | CCCC=[C]c1cccc(CN)c1 + [H] (hydrogen atom) | 103.9 |
| C-H | CCCC=Cc1[c]ccc(CN)c1 + [H] (hydrogen atom) | 112.2 |
| C-H | CCCC=Cc1c[c]cc(CN)c1 + [H] (hydrogen atom) | 112.3 |
| C-H | CCCC=Cc1cc[c]c(CN)c1 + [H] (hydrogen atom) | 112.8 |
| C-H | CCCC=Cc1cccc([CH]N)c1 + [H] (hydrogen atom) | 80.3 |
| N-H | CCCC=Cc1cccc(C[NH])c1 + [H] (hydrogen atom) | 100.3 |
| C-H | CCCC=Cc1[c]c(CN)ccc1 + [H] (hydrogen atom) | 112.6 |